Enthalpies of isomers (computed, isolated molecules, 298.15 K):

C8H17NO2 (±0.02 eV):

isomer: ΔH relative to the lowest isomer listed (eV)
COC(=O)[C@@H](CN)CC(C)C: 0.000
CC(=O)C[C@@H](CN)CCCO: 0.485

C10H8FN (±0.02 eV):

Cc1ccc2ccc(F)cc2n1: 0.000
Fc1ccc(-c2ccc[nH]2)cc1: 0.443
C=Cc1c[nH]c2cc(F)ccc12: 0.731
C=Cc1cccc2cc(F)[nH]c12: 0.856
C/C(=C\C#N)c1ccc(F)cc1: 0.891
N#CC/C=C/c1ccc(F)cc1: 1.072
N#Cc1cccc(/C=C/CF)c1: 1.121
N#C[C@@H]1C[C@H]1c1ccc(F)cc1: 1.415

C9H11NOS (±0.01 eV):

c1nc2c(o1)C[C@@H]1CCSC[C@H]21: 0.000
c1nc2c(o1)C[C@@H]1CCSC[C@@H]21: 0.015

C8H12N4O3S2 (±0.012 eV):

O[C@@H](CO[C@H]1C[C@@H]2OCS[C@@H]21)Nc1nnns1: 0.000
O[C@@H](CO[C@@H]1C[C@H]2OCS[C@H]21)Nc1nnns1: 0.020

C12H14O4S (±0.012 eV):

C=C[C@@H](OC(=O)C[S@](C)=O)Oc1ccccc1: 0.000
C=C[C@@H](OC(=O)C[S@@](C)=O)Oc1ccccc1: 0.033

C10H16S3 (±0.01 eV):

C1CC[C@@]23CSS[C@@H]2CCS[C@@H]3C1: 0.000
C1CC[C@@]23CSS[C@@H]2CCS[C@H]3C1: 0.039
C1CC[C@@]23CSS[C@H]2CCS[C@H]3C1: 0.064
C1CC[C@@]23CSS[C@H]2CCS[C@@H]3C1: 0.542

C7H11NO3S (±0.01 eV):

C=C[C@@H](S/C=C\COC)[N+](=O)[O-]: 0.000
C=C[C@@H](S/C=C/COC)[N+](=O)[O-]: 0.009

C6H11NOS (±0.008 eV):

C/N=C(\CSC)C(C)=O: 0.000
C/N=C(/CSC)C(C)=O: 0.136